Computed reaction enthalpies from bond strengths (gas phase, 298.15 K, bond dissociation enthalpies in kJ/mol, machine-learned potential, ±1.9 kJ/mol)

CC(=C=O)C(N)=O + S -> CS + NC(=O)C=C=O; broken C-C in CC(=C=O)C(N)=O 396, S-H in S 380; formed C-S in CS 311, C-H in NC(=O)C=C=O 445; ΔH 776 - 756 = 20 kJ/mol